Isomers of C6H10N4, computed (isolated molecules, 298.15 K, ±1.9 kJ/mol):

isomer: relative enthalpy (kJ/mol)
C1Cc2nn[nH]c2CCN1: 110
C=Cc1nn(C)nc1CN: 147
C=Cn1nncc1CNC: 205
CCc1ncnc(CN)n1: 0
CCN(C)c1cnncn1: 132
Cc1nnccc1NCN: 108
CNc1ccc(NN)cn1: 121
NN[C@@H]1CCc2[nH]cnc21: 137
CN(C)Cc1nccnn1: 190
CN(C)c1nccnc1N: 32
CCc1nccnc1NN: 98
Cc1ncc(N(C)C)nn1: 139